## Bond strengths (computed, gas phase, 298.15 K, some bonds left out, from a machine-learned potential, ±2 kJ/mol)

### NCC1CCCCC1

bond: radicals formed | bond dissociation enthalpy (kJ/mol)
- C-C: [CH2]N + [CH]1CCCCC1 | 341
- C-N: [NH2] + [CH2]C1CCCCC1 | 357
- C-H: N[CH]C1CCCCC1 + [H] | 386
- C-H: NC[C]1CCCCC1 + [H] | 409
- C-H: NCC1C[CH]CCC1 + [H] | 414
- C-H: NCC1[CH]CCCC1 + [H] | 414
- C-H: NCC1CC[CH]CC1 + [H] | 415
- N-H: [NH]CC1CCCCC1 + [H] | 415

### Nc1ccc(C2CCC(OC(F)(F)F)CC2)cc1

- C-H: Nc1ccc([C]2CCC(OC(F)(F)F)CC2)cc1 + [H] | 369
- N-H: [NH]c1ccc(C2CCC(OC(F)(F)F)CC2)cc1 + [H] | 378
- C-H: Nc1ccc(C2[CH]CC(OC(F)(F)F)CC2)cc1 + [H] | 414
- C-H: Nc1ccc(C2CC[C](OC(F)(F)F)CC2)cc1 + [H] | 415
- C-H: Nc1ccc(C2C[CH]C(OC(F)(F)F)CC2)cc1 + [H] | 418
- C-O: Nc1ccc(C2CC[CH]CC2)cc1 + [O]C(F)(F)F | 423
- C-C: Nc1cc[c]cc1 + FC(F)(F)OC1CC[CH]CC1 | 431
- C-N: [NH2] + FC(F)(F)OC1CCC(c2cc[c]cc2)CC1 | 436
- C-O: Nc1ccc(C2CCC([O])CC2)cc1 + F[C](F)F | 443
- C-H: Nc1c[c]c(C2CCC(OC(F)(F)F)CC2)cc1 + [H] | 467
- C-H: Nc1[c]cc(C2CCC(OC(F)(F)F)CC2)cc1 + [H] | 473
- C-F: Nc1ccc(C2CCC(O[C](F)F)CC2)cc1 + [F] | 536

### O=C(O)C1CCC(Oc2ccccc2)CC1

- C-O: O=C(O)C1CC[CH]CC1 + [O]c1ccccc1 | 286
- C-H: O=C(O)[C]1CCC(Oc2ccccc2)CC1 + [H] | 382
- C-C: O=[C]O + [CH]1CCC(Oc2ccccc2)CC1 | 385
- C-H: O=C(O)C1CC[C](Oc2ccccc2)CC1 + [H] | 401
- C-H: O=C(O)C1[CH]CC(Oc2ccccc2)CC1 + [H] | 416
- C-H: O=C(O)C1C[CH]C(Oc2ccccc2)CC1 + [H] | 417
- C-O: [O]C1CCC(C(=O)O)CC1 + [c]1ccccc1 | 427
- C-O: O=[C]C1CCC(Oc2ccccc2)CC1 + [OH] | 456
- O-H: [O]C(=O)C1CCC(Oc2ccccc2)CC1 + [H] | 459
- C-H: O=C(O)C1CCC(Oc2[c]cccc2)CC1 + [H] | 468
- C-H: O=C(O)C1CCC(Oc2c[c]ccc2)CC1 + [H] | 470
- C-H: O=C(O)C1CCC(Oc2cc[c]cc2)CC1 + [H] | 476

### O=C(O)C1CCCCC1

- C-H: O=C(O)[C]1CCCCC1 + [H] | 379
- C-C: O=[C]O + [CH]1CCCCC1 | 385
- C-H: O=C(O)C1C[CH]CCC1 + [H] | 415
- C-H: O=C(O)C1CC[CH]CC1 + [H] | 415
- C-H: O=C(O)C1[CH]CCCC1 + [H] | 417
- O-H: [O]C(=O)C1CCCCC1 + [H] | 456
- C-O: O=[C]C1CCCCC1 + [OH] | 456

### O=C(O)CC1CCC(C(F)F)CC1

- C-C: [CH2]C(=O)O + FC(F)C1CC[CH]CC1 | 360
- C-C: O=[C]O + [CH2]C1CCC(C(F)F)CC1 | 391
- C-H: O=C(O)[CH]C1CCC(C(F)F)CC1 + [H] | 395
- C-C: O=C(O)CC1CC[CH]CC1 + F[CH]F | 398
- C-H: O=C(O)C[C]1CCC(C(F)F)CC1 + [H] | 410
- C-H: O=C(O)CC1CC[C](C(F)F)CC1 + [H] | 413
- C-H: O=C(O)CC1[CH]CC(C(F)F)CC1 + [H] | 416
- C-H: O=C(O)CC1C[CH]C(C(F)F)CC1 + [H] | 418
- C-H: O=C(O)CC1CCC([C](F)F)CC1 + [H] | 423
- C-O: O=[C]CC1CCC(C(F)F)CC1 + [OH] | 458
- O-H: [O]C(=O)CC1CCC(C(F)F)CC1 + [H] | 458
- C-F: O=C(O)CC1CCC([CH]F)CC1 + [F] | 508

### O=C(O)CC1CCC(CCO)CC1

- C-C: [CH2]C1CCC(CC(=O)O)CC1 + [CH2]O | 361
- C-C: [CH2]C(=O)O + OCCC1CC[CH]CC1 | 361
- C-C: O=C(O)CC1CC[CH]CC1 + [CH2]CO | 371
- C-C: O=[C]O + [CH2]C1CCC(CCO)CC1 | 392
- C-H: O=C(O)[CH]C1CCC(CCO)CC1 + [H] | 394
- C-O: [CH2]CC1CCC(CC(=O)O)CC1 + [OH] | 394
- C-H: O=C(O)CC1CCC(C[CH]O)CC1 + [H] | 396
- C-H: O=C(O)CC1CC[C](CCO)CC1 + [H] | 406
- C-H: O=C(O)C[C]1CCC(CCO)CC1 + [H] | 413
- C-H: O=C(O)CC1C[CH]C(CCO)CC1 + [H] | 415
- C-H: O=C(O)CC1[CH]CC(CCO)CC1 + [H] | 416
- C-H: O=C(O)CC1CCC([CH]CO)CC1 + [H] | 422
- O-H: [O]CCC1CCC(CC(=O)O)CC1 + [H] | 438
- O-H: [O]C(=O)CC1CCC(CCO)CC1 + [H] | 457
- C-O: O=[C]CC1CCC(CCO)CC1 + [OH] | 457

### O=C(O)CC1CCC(CO)CC1

- C-C: [CH2]C(=O)O + OCC1CC[CH]CC1 | 359
- C-C: O=C(O)CC1CC[CH]CC1 + [CH2]O | 360
- C-C: O=[C]O + [CH2]C1CCC(CO)CC1 | 391
- C-H: O=C(O)[CH]C1CCC(CO)CC1 + [H] | 394
- C-O: [CH2]C1CCC(CC(=O)O)CC1 + [OH] | 394
- C-H: O=C(O)CC1CCC([CH]O)CC1 + [H] | 398
- C-H: O=C(O)C[C]1CCC(CO)CC1 + [H] | 409
- C-H: O=C(O)CC1CC[C](CO)CC1 + [H] | 410
- C-H: O=C(O)CC1[CH]CC(CO)CC1 + [H] | 417
- O-H: [O]CC1CCC(CC(=O)O)CC1 + [H] | 436
- O-H: [O]C(=O)CC1CCC(CO)CC1 + [H] | 457
- C-O: O=[C]CC1CCC(CO)CC1 + [OH] | 458